## Calculated reaction enthalpies from bond strengths (gas phase, 298.15 K, bond dissociation enthalpies in kcal/mol, ±0.6 kcal/mol)

N#Cc1ccc2cccc(-c3ccccc3)c2c1 + ammonia (N) → aniline (Nc1ccccc1) + N#Cc1ccc2ccccc2c1: ΔH 7.5 kcal/mol
  broken: C-C in N#Cc1ccc2cccc(-c3ccccc3)c2c1 117.7, N-H in ammonia (N) 107.2
  formed: C-N in aniline (Nc1ccccc1) 103.9, C-H in N#Cc1ccc2ccccc2c1 113.5

N#Cc1ccc2cccc(C(N)=O)c2c1 + hydrogen chloride (Cl) → NC(=O)Cl + N#Cc1ccc2ccccc2c1: ΔH 4.3 kcal/mol
  broken: C-C in N#Cc1ccc2cccc(C(N)=O)c2c1 99.2, Cl-H in hydrogen chloride (Cl) 103.0
  formed: C-Cl in NC(=O)Cl 84.4, C-H in N#Cc1ccc2ccccc2c1 113.5

N#Cc1ccc2cccc([N+](=O)[O-])c2c1 + hydrogen ([H][H]) → N#Cc1ccc2ccccc2c1 + O=[NH+][O-]: ΔH -10.8 kcal/mol
  broken: C-N in N#Cc1ccc2cccc([N+](=O)[O-])c2c1 69.0, H-H in hydrogen ([H][H]) 104.1
  formed: C-H in N#Cc1ccc2ccccc2c1 113.5, N-H in O=[NH+][O-] 70.4

N#Cc1cccc2ccc(C=O)cc12 + hydrogen sulfide (S) → N#Cc1cccc2ccc(S)cc12 + formaldehyde (C=O): ΔH 13.5 kcal/mol
  broken: C-C in N#Cc1cccc2ccc(C=O)cc12 99.2, S-H in hydrogen sulfide (S) 90.9
  formed: C-S in N#Cc1cccc2ccc(S)cc12 88.5, C-H in formaldehyde (C=O) 88.1